## Bond dissociation enthalpy by substituent, calculated (isolated molecules, 298.15 K, machine-learned potential, ±0.5 kcal/mol)

substituent     molecule                        product                                  bond dissociation enthalpy (kcal/mol)
isopropenyl     C=C(C)CC(=O)CC(O)c1ccc(C#N)cc1  C=C(C)[CH]C(=O)CC(O)c1ccc(C#N)cc1 + [H]  84.6
mercapto        N#Cc1ccc(C(O)CC(=O)CS)cc1       N#Cc1ccc(C(O)CC(=O)[CH]S)cc1 + [H]       85.1
bromo           N#Cc1ccc(C(O)CC(=O)CBr)cc1      N#Cc1ccc(C(O)CC(=O)[CH]Br)cc1 + [H]      90.6
fluoro          N#Cc1ccc(C(O)CC(=O)CF)cc1       N#Cc1ccc(C(O)CC(=O)[CH]F)cc1 + [H]       90.7
aminomethyl     N#Cc1ccc(C(O)CC(=O)CCN)cc1      N#Cc1ccc(C(O)CC(=O)[CH]CN)cc1 + [H]      93.4
difluoromethyl  N#Cc1ccc(C(O)CC(=O)CC(F)F)cc1   N#Cc1ccc(C(O)CC(=O)[CH]C(F)F)cc1 + [H]   96.2
H               CC(=O)CC(O)c1ccc(C#N)cc1        [CH2]C(=O)CC(O)c1ccc(C#N)cc1 + [H]       96.3

substituent     molecule                 product                        bond dissociation enthalpy (kcal/mol)
H               C#CCCN(C)C=O             C#CCC[N]C + [CH]=O             93.7
allyl           C#CCCN(C=O)CCC=C         C#CCC[N]CCC=C + [CH]=O         94.0
aminomethyl     C#CCCN(C=O)CCN           C#CCC[N]CCN + [CH]=O           94.4
2-furyl         C#CCCN(C=O)Cc1ccco1      C#CCC[N]Cc1ccco1 + [CH]=O      94.7
difluoromethyl  C#CCCN(C=O)CC(F)F        C#CCC[N]CC(F)F + [CH]=O        94.8
hydroxy         C#CCCN(C=O)CO            C#CCC[N]CO + [CH]=O            95.2
vinyl           C#CCCN(C=O)CC=C          C#CCC[N]CC=C + [CH]=O          95.4
4-aminophenyl   C#CCCN(C=O)Cc1ccc(N)cc1  C#CCC[N]Cc1ccc(N)cc1 + [CH]=O  95.5

substituent     molecule             product                      bond dissociation enthalpy (kcal/mol)
4-methylphenyl  Cc1ccc(CC(CN)CO)cc1  [CH2]c1ccc(C)cc1 + NC[CH]CO  78.2
cyclopropyl     NCC(CO)CC1CC1        NC[CH]CO + [CH2]C1CC1        87.2
ethyl           CCCC(CN)CO           [CH2]CC + NC[CH]CO           89.2
benzyl          NCC(CO)CCc1ccccc1    NC[CH]CO + [CH2]Cc1ccccc1    89.4
carbamoyl       NCC(CO)CC(N)=O       NC[CH]CO + [CH2]C(N)=O       89.5
methoxymethyl   COCCC(CN)CO          [CH2]COC + NC[CH]CO          90.2
H               CC(CN)CO             [CH3] + NC[CH]CO             90.7